Bonds broken and formed (calculated, gas phase, 298.15 K, bond dissociation enthalpies in kJ/mol, ±2 kJ/mol):

CS(=O)(=O)CC(=O)OCC(F)(F)F + [H][H] -> O=COCC(F)(F)F + CS(C)(=O)=O; broken C-C in CS(=O)(=O)CC(=O)OCC(F)(F)F 395.7, H-H in [H][H] 435.4; formed C-H in O=COCC(F)(F)F 419.8, C-H in CS(C)(=O)=O 437.7; ΔH 831.1 - 857.5 = -26.4 kJ/mol

CS(=O)(=O)CC(=O)OCC1CC1 + Cl -> ClC1CC1 + COC(=O)CS(C)(=O)=O; broken C-C in CS(=O)(=O)CC(=O)OCC1CC1 419.1, Cl-H in Cl 431.1; formed C-Cl in ClC1CC1 383.8, C-H in COC(=O)CS(C)(=O)=O 419.5; ΔH 850.2 - 803.3 = 46.9 kJ/mol

CS(=O)(=O)CC(=O)OCCN + N -> NCCN + CS(=O)(=O)CC(=O)O; broken C-O in CS(=O)(=O)CC(=O)OCCN 397.7, N-H in N 448.6; formed C-N in NCCN 362.8, O-H in CS(=O)(=O)CC(=O)O 467.4; ΔH 846.3 - 830.2 = 16.1 kJ/mol

CS(=O)(=O)CC(=O)OCO + O -> CS(=O)(=O)CC(=O)O + OCO; broken C-O in CS(=O)(=O)CC(=O)OCO 420.3, O-H in O 496.4; formed C-O in CS(=O)(=O)CC(=O)O 461.1, O-H in OCO 439.4; ΔH 916.7 - 900.5 = 16.2 kJ/mol

CS(=O)(=O)CC(=O)OCc1ccccc1 + O -> Oc1ccccc1 + COC(=O)CS(C)(=O)=O; broken C-C in CS(=O)(=O)CC(=O)OCc1ccccc1 431.8, O-H in O 496.4; formed C-O in Oc1ccccc1 465.9, C-H in COC(=O)CS(C)(=O)=O 419.5; ΔH 928.2 - 885.4 = 42.8 kJ/mol

CS(=O)(=O)COC(=O)CBr + OO -> O + CS(=O)(=O)COC(=O)C(O)Br; broken H-C in CS(=O)(=O)COC(=O)CBr 389.8, O-O in OO 209.5; formed H-O in O 496.4, C-O in CS(=O)(=O)COC(=O)C(O)Br 378.5; ΔH 599.3 - 874.9 = -275.6 kJ/mol